Geometry, computed (isolated molecules, Å, at the energy minimum):

10
C4H2BrNO2
C -0.883 -1.013 -0.293
C 0.719 0.892 -0.305
N -0.700 2.623 1.077
H 1.235 -1.174 -0.415
H 0.620 -0.675 1.168
C 0.501 -0.550 0.091
C -0.082 1.880 0.442
O 1.500 1.242 -1.148
O -1.699 -0.376 -0.865
Br -1.212 -2.849 0.247

Structure: N#CC(=O)CC(=O)Br

32
C11H20Si
H 4.170 -2.087 0.420
C -2.871 -0.164 1.276
C 0.042 0.678 -0.380
H -0.568 -0.199 -0.182
H 0.134 -2.504 -0.935
H 3.516 -0.665 -2.786
H -2.598 -1.078 1.782
H 0.598 -2.306 0.756
C 3.646 -1.130 0.441
H 1.469 -3.443 -0.272
H -2.400 2.957 -1.283
H 1.992 -1.455 -3.185
H -1.427 0.964 2.474
H -2.542 1.149 -1.134
H -3.812 0.698 3.103
C -2.097 2.061 -0.764
H 3.335 -2.401 -2.535
H -3.159 -0.290 0.244
H -1.841 3.159 1.108
C -2.146 1.090 1.673
H -4.316 1.492 1.541
C 0.984 -2.466 -0.252
C 1.345 0.524 -0.662
H 1.919 1.430 -0.852
H 3.318 -0.948 1.465
C 2.817 -1.442 -2.472
H 4.365 -0.353 0.179
C -0.659 1.969 -0.303
C -3.584 0.896 2.067
Si 2.194 -1.127 -0.737
C -1.785 2.159 0.696
H -0.038 2.836 -0.489

Structure: C[Si](C)(C)/C=C/[C@H]1C[C@H]1C1CC1

32
C11H20Si
C 1.782 0.226 2.722
H -1.570 -2.195 -3.720
H -0.013 1.406 -2.058
C -1.667 -1.095 -0.706
H 1.721 1.640 1.006
C -0.158 0.600 -2.778
C -0.854 0.706 0.836
H 1.582 -0.617 2.076
H 2.445 0.026 3.549
C -1.384 1.963 1.493
H -0.679 -3.371 -2.754
H -2.471 -1.805 -0.885
H -1.326 0.311 2.935
C -0.621 -2.384 -3.215
H 1.325 -2.411 -0.589
H 2.526 2.309 2.488
H -1.076 0.812 -3.327
H 0.028 0.834 0.225
H 0.673 0.628 -3.486
H -0.847 2.878 1.291
H -2.456 2.061 1.583
C 0.656 1.202 2.919
H 0.613 1.680 3.889
H 1.670 -0.695 -0.395
H -2.686 -0.433 1.014
Si -0.263 -1.069 -1.937
C 1.839 1.585 2.078
C -1.806 -0.321 0.383
H 0.161 -2.415 -3.974
C 1.374 -1.458 -1.117
C -0.684 0.930 2.320
H 2.166 -1.529 -1.865

Structure: C[Si](C)(C)/C=C\[C@H]1C[C@@H]1C1CC1

25
C12H12O
C -2.103 -1.365 2.125
C -0.451 -2.746 -1.791
C 1.944 2.632 1.081
H -2.521 -0.960 -1.010
H 1.231 -1.733 -1.051
C -2.018 -0.899 1.016
C 0.985 0.418 1.066
C -1.897 -0.369 -0.340
H 0.172 2.093 -1.755
C -0.449 -0.375 -0.879
H 0.834 -0.532 1.559
H 2.539 3.391 1.569
H 0.083 -2.206 0.174
H -2.273 0.655 -0.359
H -2.196 -1.760 3.106
C 1.372 2.880 -0.161
C 0.407 0.655 -0.182
H -0.526 -0.089 -1.929
H 2.187 1.198 2.659
H 1.522 3.833 -0.647
C 0.161 -1.770 -0.826
H -0.058 -3.776 -1.727
C 0.611 1.897 -0.784
O -1.300 -2.470 -2.605
C 1.747 1.398 1.692

Structure: C#CC[C@H](CC=O)c1ccccc1

37
C14H21ClO
H -0.556 -1.288 -1.267
H -2.256 -0.509 -2.665
C 1.398 -0.992 1.489
C 2.211 1.250 0.359
C 1.397 -0.060 0.290
H -2.928 -1.889 -1.760
C -0.929 -0.772 -0.376
H 1.761 -0.631 -0.570
H 2.888 2.760 1.746
H -1.319 2.838 -0.432
H 2.016 2.675 -1.332
H -1.361 -1.213 1.658
H -3.830 -0.362 -1.850
C -0.020 0.396 -0.054
H 2.947 1.126 2.405
H -2.981 -4.780 0.103
O -2.247 -0.304 -0.600
H 0.920 -2.762 0.355
C 1.420 2.239 -0.533
H 1.044 3.062 0.080
C 0.200 1.495 -1.097
C 2.372 1.800 1.771
C -0.975 2.407 -1.373
C -1.758 -2.920 0.536
H -1.802 1.865 -1.822
H -0.447 0.910 0.819
H 1.400 1.960 2.243
H 1.026 -0.471 2.374
C -2.838 -0.802 -1.787
H -0.672 3.215 -2.038
C -0.922 -1.752 0.812
H 2.410 -1.332 1.717
C -2.402 -3.913 0.305
H 0.450 -2.865 2.041
C 0.503 -2.190 1.187
Cl 0.675 0.729 -2.681
H 3.205 1.079 -0.057

Structure: C#C[C@H]1CC[C@H]2[C@H]([C@@H]1OC)[C@](C)(Cl)C[C@H]2C

19
C5H9F3O2
C -0.490 -0.839 -1.069
O 0.453 -1.844 -0.693
C 1.187 1.782 -0.629
F 0.235 2.594 -1.116
H 1.453 0.158 0.682
H 0.633 -2.402 -1.450
H -1.379 0.875 -0.218
F 1.696 1.115 -1.677
H 0.499 1.485 1.325
F 2.165 2.565 -0.160
C -0.632 0.138 0.087
H 0.119 -1.980 1.288
H -1.465 -1.293 -1.264
H -2.086 -1.114 1.054
H -0.159 -0.329 -1.973
C -1.182 -0.560 1.332
C 0.664 0.867 0.443
H -1.466 0.187 2.073
O -0.245 -1.404 1.968

Structure: OCC(CO)CC(F)(F)F